Calculated positions (Å), relaxed positions (Å), forces (eV/Å, ±0.009) and work on the way back, half of force times distance (eV), a distorted molecule. Atoms in the order of the SMILES, hydrogens last

C/C=C\c1cccc(P(C)C)c1:

atom	x (Å)	y (Å)	z (Å)	x0 (Å)	y0 (Å)	z0 (Å)	Fx (eV/Å)	Fy (eV/Å)	Fz (eV/Å)	work (eV)
C1	-1.93	2.11	0.65	-2.01	2.12	0.65	-2.03	1.90	1.48	0.09
C2	-0.58	3.01	0.69	-0.77	2.95	0.67	-14.97	4.46	-0.84	1.30
C3	0.39	2.33	0.73	0.50	2.53	0.74	9.70	9.15	0.98	1.45
C4	1.03	1.24	0.64	0.97	1.13	0.75	-1.24	-8.87	-2.07	0.41
C5	2.04	1.04	1.51	2.07	0.79	1.55	3.95	-6.62	0.94	0.91
C6	2.47	-0.57	1.47	2.54	-0.52	1.58	2.56	5.47	4.11	0.45
C7	1.88	-1.55	0.73	1.93	-1.50	0.81	9.22	-2.48	6.95	0.45
C8	0.92	-1.19	0.09	0.84	-1.18	-0.01	-13.91	6.18	-10.56	1.12
P9	0.09	-2.38	-1.01	0.09	-2.52	-1.01	0.45	-2.78	-0.65	0.19
C10	-1.68	-2.30	-0.46	-1.68	-2.31	-0.55	0.87	1.72	0.00	-0.01
C11	0.07	-1.68	-2.84	0.04	-1.73	-2.67	-3.57	0.96	4.27	0.39
C12	0.26	0.20	-0.14	0.38	0.14	-0.03	20.53	-5.69	12.92	2.11
H13	-2.85	2.58	1.31	-2.77	2.57	1.30	2.46	-0.94	-1.32	0.11
H14	-1.75	1.10	1.07	-1.82	1.10	0.99	-0.06	0.51	-0.29	0.01
H15	-2.39	2.05	-0.34	-2.44	2.07	-0.35	0.36	-0.16	0.03	-0.01
H16	-0.92	4.13	0.62	-0.92	4.03	0.66	1.79	-2.18	0.41	0.12
H17	1.27	3.20	0.87	1.28	3.28	0.82	-1.08	-1.47	-0.24	-0.06
H18	2.63	1.77	2.22	2.55	1.55	2.14	-1.60	-1.56	-1.84	0.31
H19	3.28	-0.79	2.26	3.38	-0.77	2.21	-1.26	0.19	-1.54	-0.02
H20	2.22	-2.58	0.83	2.29	-2.52	0.83	-0.13	0.33	-0.26	0.01
H21	-1.82	-2.56	0.59	-1.82	-2.59	0.50	0.32	0.36	0.03	-0.01
H22	-2.10	-1.33	-0.74	-2.03	-1.29	-0.69	-0.18	0.21	0.53	0.01
H23	-2.24	-2.99	-1.00	-2.29	-2.98	-1.16	-0.90	-1.57	-1.20	0.11
H24	-0.48	-0.73	-2.54	-0.43	-0.74	-2.64	0.76	-0.78	-1.47	0.10
H25	1.06	-1.53	-3.10	1.05	-1.63	-3.05	1.60	0.12	-0.99	-0.04
H26	-0.60	-2.38	-3.35	-0.52	-2.37	-3.34	0.62	0.29	-0.34	0.02
H27	-0.44	0.36	-0.57	-0.43	0.41	-0.69	-14.27	3.24	-9.03	0.55

Sum of the work: 10.08 eV. Energy above the relaxed shape: 10.01 eV